Enthalpies of isomers, computed (gas phase, 298.15 K)

C9H15N3O2S (±0.2 kcal/mol)

isomer: relative enthalpy (kcal/mol)
O/N=C\N1CO[C@H]2NCC[C@]23CCS[C@H]13: 0.0
O/N=C\N1CO[C@H]2NCC[C@]23CCS[C@@H]13: 7.8
O/N=C/N1CO[C@H]2NCC[C@@]23CCS[C@H]13: 37.8
O/N=C\N1CO[C@H]2NCC[C@@]23CCS[C@H]13: 39.5

C11H15NO2 (±0.2 kcal/mol)

COC[N@]1C[C@H]1c1ccc(OC)cc1: 0.0
COC[N@]1C[C@@H]1c1ccc(OC)cc1: 2.7

C14H14N2S3 (±0.3 kcal/mol)

N#C[C@H]1CCCSCS[C@@]1(S)C#Cc1cccnc1: 0.0
N#C[C@H]1CCCSCS[C@]1(S)C#Cc1cccnc1: 0.2

C7H8F2N2O (±0.5 kcal/mol)

CC(=O)Nc1ccc(C(F)F)[nH]1: 0.0
OCCc1nccc(C(F)F)n1: 12.6
CC(=O)Cc1cc(C(F)F)n[nH]1: 17.1

C8H16F2N2O2 (±0.6 kcal/mol)

CN(COC(F)F)[C@H]1CCNC[C@H]1O: 0.0
CO[C@H]1CC[C@@H](NN)[C@](O)(C(F)F)C1: 14.4
CO[C@H]1CO[C@H](N(C)C)N[C@@H]1C(F)F: 16.4
OCCON[C@H]1CCN[C@@H](C(F)F)C1: 33.0

C8H18N2O2Si (±0.6 kcal/mol)

CO/C(C[Si](C)(C)C)=N/CC(N)=O: 0.0
C[Si](C)(C)[C@H]1CNCN[C@@H]1C(=O)O: 2.6
C[Si](C)(C)N(N)[C@@H]1C[C@H](C(=O)O)C1: 19.3
CN(C)/C=N/OC(=O)C[Si](C)(C)C: 40.3
C[Si](C)(C)[C@H]1CCCN[C@@H]1[N+](=O)[O-]: 63.6

C5H11NO2S (±0.4 kcal/mol)

CSC[C@H](O)NC(C)=O: 0.0
CS[C@H](O)CNC(C)=O: 1.2
CC(=O)CC[C@](N)(O)S: 6.2
C=CC[C@H](N)S(C)(=O)=O: 31.2
C[S@](=O)C[C@H](N)[C@H]1CO1: 57.2

C9H11F3N2 (±0.6 kcal/mol)

CC(C)(C)c1nccc(C(F)(F)F)n1: 0.0
CC(C)(C)c1ccnc(C(F)(F)F)n1: 1.0
CN(C)c1cccc(N)c1C(F)(F)F: 14.1
CC(C)(C)c1ccc(C(F)(F)F)nn1: 24.1